# Geometry, calculated (gas phase, Å, at the energy minimum)

## CS(=O)(=O)[C@@]1(NC(=O)N[C@H]2CCCCSCC2)C[C@@H]2CCCC[C@H]21, C17H30N2O3S2

Rotational constants (GHz): 0.446, 0.100, 0.095

54
CS(=O)(=O)[C@@]1(NC(=O)N[C@H]2CCCCSCC2)C[C@@H]2CCCC[C@H]21
C 1.2544 -0.4255 3.4865
H -2.6147 -2.0459 4.1939
H 1.6539 2.7696 -2.5125
H -1.6603 0.1439 -5.6448
H -2.4138 -1.6957 -4.2342
N 0.4078 -0.5983 1.1849
H -1.5226 -0.1995 2.9584
H 0.0428 1.3513 3.1264
C 0.4716 -0.1373 -5.5084
C 0.4313 -0.0653 -3.1016
C -0.9660 -0.6881 -5.4991
C 1.4751 -0.8444 0.3911
C 0.8171 0.7630 -4.3049
C 0.7736 0.9880 3.8555
C -0.9380 -0.6749 -1.5700
H -1.7687 -0.3634 -0.9413
C -1.0466 -0.4396 -3.0909
O -1.1003 2.4197 -2.1126
H -0.0770 0.2769 1.0329
H 1.1711 -0.9784 -5.5141
S -0.1086 1.9459 -1.1892
C -1.1400 -1.2209 2.8927
H 1.3905 -1.0178 4.3897
H -1.8759 0.6231 4.8925
H 1.6165 1.6762 3.7775
C -1.0797 0.3967 5.6025
C 0.3401 0.2346 -1.5810
H -1.6718 -1.6823 2.0566
H -1.1596 -3.0232 4.0765
H -0.7745 -2.3298 -4.0787
H 2.2728 -0.4571 -1.3747
H -1.0907 -1.3530 -6.3546
C 0.3382 -1.1847 2.5213
H 0.2300 1.6830 -4.3339
O 2.3718 -1.6294 0.6490
H 0.6350 0.4096 -6.4376
H 2.1614 2.4584 -0.8151
C -1.5272 -1.9980 4.1412
H -1.6288 0.4695 -3.2438
H -1.4326 0.7223 6.5806
H 1.1401 3.8765 -1.2083
H 2.2267 -0.3738 2.9957
S -0.9135 -1.4056 5.7440
O -0.4035 2.0005 0.2223
C 1.3834 2.8473 -1.4630
H 0.7140 -2.2042 2.4278
H 0.9739 0.8347 5.9866
C -1.3606 -1.4142 -4.1994
H -0.6347 -1.6875 -1.3051
H 1.8766 1.0268 -4.3340
N 1.5051 -0.1222 -0.8131
H 0.0233 2.2040 5.4467
H 1.0018 -1.0027 -3.1347
C 0.2098 1.1410 5.2678

## C[C@@H](CCN)ON=O, C4H10N2O2

Rotational constants (GHz): 2.658, 1.321, 1.007

18
C[C@@H](CCN)ON=O
H 1.6162 -2.1920 0.1105
C -0.2448 0.7191 -0.1040
H -0.2691 -2.5569 -1.3143
O -0.2340 0.9491 1.3255
C -0.1033 2.0430 -0.8225
N -0.4751 -2.2573 -0.3702
H -1.1908 0.2377 -0.3481
H 0.5124 -1.5045 1.2934
N -1.5478 1.1408 1.7870
C 0.8995 -0.2340 -0.3843
O -1.5617 1.3559 2.9427
H -0.7256 -3.0873 0.1488
H 1.8260 0.2043 -0.0074
C 0.6950 -1.6120 0.2246
H 0.8325 2.5275 -0.5455
H -0.1090 1.8860 -1.9005
H 1.0071 -0.3257 -1.4685
H -0.9276 2.7063 -0.5671

## OB(O)O/N=C\c1ccnnc1, C5H6BN3O3

Rotational constants (GHz): 2.645, 0.444, 0.380

18
OB(O)O/N=C\c1ccnnc1
H 3.3509 -0.3481 -0.0639
H -4.2212 1.7357 -0.3160
H -0.8427 -1.1618 0.3576
C 0.6074 -2.7247 0.6680
H -0.1199 -3.4908 0.8970
C 1.1992 -0.5075 0.0887
N 0.0097 1.6415 -0.4003
B -2.2941 1.7751 -0.3700
C 0.1997 -1.4264 0.3682
C 1.0495 0.9095 -0.2502
O -2.1985 3.0870 -0.6827
O -3.4785 1.1439 -0.1922
N 1.8732 -3.1312 0.7005
O -1.1815 0.9502 -0.2019
H -1.2732 3.3393 -0.7647
N 2.8407 -2.2524 0.4316
H 1.9674 1.4623 -0.4112
C 2.5119 -1.0015 0.1415

## C#C[C@@H](C#N)CCC#N, C7H6N2

Rotational constants (GHz): 2.369, 1.072, 0.882

15
C#C[C@@H](C#N)CCC#N
H 0.8182 -1.4338 0.2035
C -0.1757 1.1864 2.1288
N -0.3304 2.3137 2.3336
C 0.8812 -0.0105 -3.0895
N -2.5804 -1.0913 -0.5907
H -0.9160 -0.7455 1.8691
C 0.6352 -0.3787 0.3985
H 0.7081 -0.6563 2.5378
H -0.4872 1.2351 -0.4870
C -1.5790 -0.5205 -0.6751
H 1.3488 -0.0819 -4.0403
C 0.3389 0.0779 -2.0195
H 1.5862 0.1466 0.3337
C 0.0382 -0.2228 1.7973
C -0.2860 0.1815 -0.7002